Bond dissociation enthalpies (computed, isolated molecules, 298.15 K, some bonds left out, ±1.9 kJ/mol)

**CC=CCC(=O)OC**

bond	radicals formed	bond dissociation enthalpy (kJ/mol)
C-H	CC=[C]CC(=O)OC + hydrogen atom ([H])	460
C-H	C[C]=CCC(=O)OC + hydrogen atom ([H])	453
C-C	methyl radical ([CH3]) + [CH]=CCC(=O)OC	426
C-O	CC=CC[C]=O + methoxy radical (C[O])	418
C-H	[CH2]OC(=O)CC=CC + hydrogen atom ([H])	416
C-C	[CH]=CC + [CH2]C(=O)OC	405
C-H	[CH2]C=CCC(=O)OC + hydrogen atom ([H])	366
C-O	CC=CCC([O])=O + methyl radical ([CH3])	366
C-H	CC=C[CH]C(=O)OC + hydrogen atom ([H])	337
C-C	[CH2]C=CC + CO[C]=O	328

**O=C1CC(S)CN1CO**

bond	radicals formed	bond dissociation enthalpy (kJ/mol)
O-H	[O]CN1CC(S)CC1=O + hydrogen atom ([H])	448
C-N	O=C1CC(S)C[N]1 + [CH2]O	404
C-H	O=C1[CH]C(S)CN1CO + hydrogen atom ([H])	398
C-H	O=C1C[C](S)CN1CO + hydrogen atom ([H])	388
C-H	O=C1CC(S)[CH]N1CO + hydrogen atom ([H])	387
C-H	O=C1CC(S)CN1[CH]O + hydrogen atom ([H])	384
C-O	[CH2]N1CC(S)CC1=O + hydroxyl radical ([OH])	382
S-H	O=C1CC([S])CN1CO + hydrogen atom ([H])	367
C-S	O=C1C[CH]CN1CO + sulfanyl radical ([SH])	302

**NC(=O)c1conn1**

bond	radicals formed	bond dissociation enthalpy (kJ/mol)
C-C	N[C]=O + [c]1conn1	466
C-N	amino radical ([NH2]) + O=[C]c1conn1	432

**Fc1ccc(F)s1**

bond	radicals formed	bond dissociation enthalpy (kJ/mol)
C-F	fluorine atom ([F]) + Fc1cc[c]s1	517
C-H	Fc1[c]cc(F)s1 + hydrogen atom ([H])	493

**CCC=CCC(F)(F)F**

bond	radicals formed	bond dissociation enthalpy (kJ/mol)
C-F	CCC=CC[C](F)F + fluorine atom ([F])	535
C-H	CCC=[C]CC(F)(F)F + hydrogen atom ([H])	461
C-H	CC[C]=CCC(F)(F)F + hydrogen atom ([H])	454
C-C	[CH]=CCC + [CH2]C(F)(F)F	438
C-H	[CH2]CC=CCC(F)(F)F + hydrogen atom ([H])	426
C-C	ethyl radical ([CH2]C) + [CH]=CCC(F)(F)F	424
C-H	CCC=C[CH]C(F)(F)F + hydrogen atom ([H])	373
C-C	[CH2]C=CCC + F[C](F)F	363
C-H	C[CH]C=CCC(F)(F)F + hydrogen atom ([H])	356
C-C	methyl radical ([CH3]) + [CH2]C=CCC(F)(F)F	316

**C=C(F)C1CC1**

bond	radicals formed	bond dissociation enthalpy (kJ/mol)
C-F	C=[C]C1CC1 + fluorine atom ([F])	515
C-H	[CH]=C(F)C1CC1 + hydrogen atom ([H])	482
C-C	C=[C]F + [CH]1CC1	478
C-H	C=C(F)C1[CH]C1 + hydrogen atom ([H])	456
C-H	C=C(F)[C]1CC1 + hydrogen atom ([H])	407

**O=CC1COCOC1**

bond	radicals formed	bond dissociation enthalpy (kJ/mol)
C-H	O=CC1CO[CH]OC1 + hydrogen atom ([H])	404
C-H	O=CC1[CH]OCOC1 + hydrogen atom ([H])	399
C-H	O=C[C]1COCOC1 + hydrogen atom ([H])	378
C-H	O=[C]C1COCOC1 + hydrogen atom ([H])	373
C-C	formyl radical ([CH]=O) + [CH]1COCOC1	348

**C=[N+](C)[O-]**

bond	radicals formed	bond dissociation enthalpy (kJ/mol)
C-H	[CH]=[N+](C)[O-] + hydrogen atom ([H])	479
C-H	[CH2][N+](=C)[O-] + hydrogen atom ([H])	401